Reaction enthalpies from bond strengths (computed, gas phase, 298.15 K, bond dissociation enthalpies in kJ/mol, ±2 kJ/mol)

COC1CC(O)CO1 + C -> COC1CC(C)CO1 + O
Broken: C-O in COC1CC(O)CO1 401.8, C-H in C 438.0
Formed: C-C in COC1CC(C)CO1 368.3, O-H in O 496.4
ΔH = 839.8 - 864.7 = -24.9 kJ/mol

COCC1CCC(C(=O)O)CC1 + C -> CC(=O)O + COCC1CCCCC1
Broken: C-C in COCC1CCC(C(=O)O)CC1 385.5, C-H in C 438.0
Formed: C-C in CC(=O)O 392.3, C-H in COCC1CCCCC1 414.5
ΔH = 823.5 - 806.8 = 16.7 kJ/mol